**Conformers, computed (isolated molecules, atoms numbered as in the SMILES, hydrogens last, ±0.1 kcal/mol)**

**O=S(=O)(N[C@@H]1CCC[C@@H]2CCCOC[C@@H]2N1)c1ccccc1**

conformer,shape,energy above the lowest (kcal/mol)
1,O1-S2-N4-C5 172°; S2-N4-C5-C6 -135°; O1-S2-C17-C18 -142°,0.00
2,O1-S2-N4-C5 -173°; S2-N4-C5-C6 -146°; O1-S2-C17-C18 36°,0.23
3,O1-S2-N4-C5 -159°; S2-N4-C5-C6 -156°; O1-S2-C17-C18 -38°,0.94
4,O1-S2-N4-C5 91°; S2-N4-C5-C6 -149°; O1-S2-C17-C18 -6°,2.67
5,O1-S2-N4-C5 179°; S2-N4-C5-C6 -151°; O1-S2-C17-C18 -31°,2.78

**O=S(=O)(N[C@@H]1CCC[C@H]2CCCOC[C@@H]2N1)c1ccccc1**

conformer,shape,energy above the lowest (kcal/mol)
1,O1-S2-N4-C5 -175°; S2-N4-C5-C6 -143°; O1-S2-C17-C18 37°,0.00
2,O1-S2-N4-C5 -51°; S2-N4-C5-C6 -101°; O1-S2-C17-C18 20°,2.69
3,O1-S2-N4-C5 -179°; S2-N4-C5-C6 -155°; O1-S2-C17-C18 -30°; hydrogen bond N16-H···O3 2.29 Å,2.99
4,O1-S2-N4-C5 166°; S2-N4-C5-C6 -86°; O1-S2-C17-C18 -135°,3.28
5,O1-S2-N4-C5 31°; S2-N4-C5-C6 -85°; O1-S2-C17-C18 168°,4.15